# Reaction energies, computed (gas phase, 298.15 K, ±0.6 kcal/mol)

reaction	type	ΔH (kcal/mol)	Gibbs energy of reaction (kcal/mol)
OOCCCCC(F)(F)F + methane (C) ⇌ CC(F)(F)F + CCCCOO	exchange of groups with methane	2.0	0.0
OOCCCCC(F)(F)F + dimethyl sulfide (CSC) ⇌ OCCCCC(F)(F)F + dimethyl sulfoxide (CS(C)=O)	oxidation of dimethyl sulfide by the hydroperoxide	-45.0	-45.0
OOCCCCC(F)(F)F ⇌ O=CCCCC(F)(F)F + water (O)	loss of water from the hydroperoxide	-58.9	-69.7
OOCCCCC(F)(F)F + hydrogen ([H][H]) ⇌ OCCCCC(F)(F)F + water (O)	reduction of the hydroperoxide with hydrogen	-75.5	-78.1